**Enthalpies of homolysis, computed (gas phase, 298.15 K, ±0.02 eV)**

**COc1nc(S)no1**

bond,radicals formed,enthalpy of homolysis (eV)
C-O,[CH3] + [O]c1nc(S)no1,2.839
S-H,COc1nc([S])no1 + [H],3.721
C-S,COc1n[c]no1 + [SH],4.057
C-H,[CH2]Oc1nc(S)no1 + [H],4.374
C-O,C[O] + Sc1n[c]on1,4.972

**C=C(C)C(F)Cc1ccc(Cl)cc1**

bond,radicals formed,enthalpy of homolysis (eV)
C-C,C=C(C)[CH]F + [CH2]c1ccc(Cl)cc1,2.850
C-H,C=C(C)[C](F)Cc1ccc(Cl)cc1 + [H],3.749
C-H,[CH2]C(=C)C(F)Cc1ccc(Cl)cc1 + [H],3.846
C-H,C=C(C)C(F)[CH]c1ccc(Cl)cc1 + [H],3.896
C-Cl,C=C(C)C(F)Cc1cc[c]cc1 + [Cl],4.211
C-C,C=[C]C + F[CH]Cc1ccc(Cl)cc1,4.336
C-C,C=[C]C(F)Cc1ccc(Cl)cc1 + [CH3],4.403
C-F,C=C(C)[CH]Cc1ccc(Cl)cc1 + [F],4.418
C-C,[CH2]C(F)C(=C)C + Clc1cc[c]cc1,4.544
C-H,[CH]=C(C)C(F)Cc1ccc(Cl)cc1 + [H],4.871
C-H,C=C(C)C(F)Cc1[c]cc(Cl)cc1 + [H],4.892
C-H,C=C(C)C(F)Cc1c[c]c(Cl)cc1 + [H],4.961

**COc1ncc(OCCl)cn1**

bond,radicals formed,enthalpy of homolysis (eV)
C-O,COc1ncc([O])cn1 + [CH2]Cl,2.738
C-O,[CH3] + [O]c1ncc(OCCl)cn1,3.265
C-Cl,[CH2]Oc1cnc(OC)nc1 + [Cl],3.576
C-H,COc1ncc(O[CH]Cl)cn1 + [H],4.196
C-H,[CH2]Oc1ncc(OCCl)cn1 + [H],4.282
C-O,COc1nc[c]cn1 + [O]CCl,4.311
C-H,COc1n[c]c(OCCl)cn1 + [H],4.576
C-O,C[O] + ClCOc1cn[c]nc1,4.654

**CCC(C)(C)CCc1ccccc1**

bond,radicals formed,enthalpy of homolysis (eV)
C-C,[CH2]C(C)(C)CC + [CH2]c1ccccc1,3.368
C-C,[CH2]C + C[C](C)CCc1ccccc1,3.666
C-C,CC[C](C)CCc1ccccc1 + [CH3],3.739
C-C,CC[C](C)C + [CH2]Cc1ccccc1,3.749
C-H,CCC(C)(C)C[CH]c1ccccc1 + [H],3.805
C-C,[CH3] + [CH2]C(C)(C)CCc1ccccc1,3.864
C-H,C[CH]C(C)(C)CCc1ccccc1 + [H],4.271
C-H,CCC(C)(C)[CH]Cc1ccccc1 + [H],4.317
C-H,[CH2]CC(C)(C)CCc1ccccc1 + [H],4.378
C-H,[CH2]C(C)(CC)CCc1ccccc1 + [H],4.420
C-C,[CH2]CC(C)(C)CC + [c]1ccccc1,4.442
C-H,CCC(C)(C)CCc1c[c]ccc1 + [H],4.874
C-H,CCC(C)(C)CCc1[c]cccc1 + [H],4.877
C-H,CCC(C)(C)CCc1cc[c]cc1 + [H],4.894

**CC(C)C(NC(=O)c1ccccc1)C(C)(C)C**

bond,radicals formed,enthalpy of homolysis (eV)
C-C,CC(C)[CH]NC(=O)c1ccccc1 + C[C](C)C,3.336
C-C,C[CH]C + CC(C)(C)[CH]NC(=O)c1ccccc1,3.394
C-C,C[C](C)C(NC(=O)c1ccccc1)C(C)C + [CH3],3.666
C-C,[CH3] + C[CH]C(NC(=O)c1ccccc1)C(C)(C)C,3.695
C-N,CC(C)[CH]C(C)(C)C + [NH]C(=O)c1ccccc1,4.017
C-H,C[C](C)C(NC(=O)c1ccccc1)C(C)(C)C + [H],4.094
C-H,CC(C)[C](NC(=O)c1ccccc1)C(C)(C)C + [H],4.154
C-N,CC(C)C([NH])C(C)(C)C + O=[C]c1ccccc1,4.258
C-H,[CH2]C(C)C(NC(=O)c1ccccc1)C(C)(C)C + [H],4.359
C-C,CC(C)C(N[C]=O)C(C)(C)C + [c]1ccccc1,4.382
C-H,[CH2]C(C)(C)C(NC(=O)c1ccccc1)C(C)C + [H],4.392
N-H,CC(C)C([N]C(=O)c1ccccc1)C(C)(C)C + [H],4.552
C-H,CC(C)C(NC(=O)c1[c]cccc1)C(C)(C)C + [H],4.789
C-H,CC(C)C(NC(=O)c1c[c]ccc1)C(C)(C)C + [H],4.889
C-H,CC(C)C(NC(=O)c1cc[c]cc1)C(C)(C)C + [H],4.891

**C=C(O)Cc1ccc([N+](=O)[O-])cc1**

bond,radicals formed,enthalpy of homolysis (eV)
C-N,C=C(O)Cc1cc[c]cc1 + O=[N+][O-],3.209
C-H,C=C(O)[CH]c1ccc([N+](=O)[O-])cc1 + [H],3.514
O-H,C=C([O])Cc1ccc([N+](=O)[O-])cc1 + [H],3.712
C-C,C=[C]O + [CH2]c1ccc([N+](=O)[O-])cc1,3.869
C-C,[CH2]C(=C)O + O=[N+]([O-])c1cc[c]cc1,3.980
C-O,C=[C]Cc1ccc([N+](=O)[O-])cc1 + [OH],4.762
C-H,C=C(O)Cc1[c]cc([N+](=O)[O-])cc1 + [H],4.929
C-H,[CH]=C(O)Cc1ccc([N+](=O)[O-])cc1 + [H],4.931
C-H,C=C(O)Cc1c[c]c([N+](=O)[O-])cc1 + [H],5.008

**CC(=O)C(Br)CCBr**

bond,radicals formed,enthalpy of homolysis (eV)
C-Br,CC(=O)[CH]CCBr + [Br],2.688
C-Br,[CH2]CC(Br)C(C)=O + [Br],3.101
C-C,CC(=O)[CH]Br + [CH2]CBr,3.478
C-C,C[C]=O + Br[CH]CCBr,3.540
C-C,[CH3] + O=[C]C(Br)CCBr,3.777
C-C,[CH2]C(Br)C(C)=O + [CH2]Br,3.848
C-H,CC(=O)[C](Br)CCBr + [H],3.889
C-H,CC(=O)C(Br)[CH]CBr + [H],4.161
C-H,[CH2]C(=O)C(Br)CCBr + [H],4.166
C-H,CC(=O)C(Br)C[CH]Br + [H],4.282

**NCCOC(=O)Cc1ccccc1**

bond,radicals formed,enthalpy of homolysis (eV)
C-C,NCCO[C]=O + [CH2]c1ccccc1,3.520
C-C,[CH2]N + [CH2]OC(=O)Cc1ccccc1,3.638
C-H,NCCOC(=O)[CH]c1ccccc1 + [H],3.706
C-N,[NH2] + [CH2]COC(=O)Cc1ccccc1,3.810
C-H,N[CH]COC(=O)Cc1ccccc1 + [H],3.896
C-O,[CH2]CN + [O]C(=O)Cc1ccccc1,3.951
C-H,NC[CH]OC(=O)Cc1ccccc1 + [H],4.280
C-C,[CH2]C(=O)OCCN + [c]1ccccc1,4.301
C-O,NCC[O] + O=[C]Cc1ccccc1,4.365
N-H,[NH]CCOC(=O)Cc1ccccc1 + [H],4.376
C-H,NCCOC(=O)Cc1c[c]ccc1 + [H],4.892
C-H,NCCOC(=O)Cc1cc[c]cc1 + [H],4.903
C-H,NCCOC(=O)Cc1[c]cccc1 + [H],4.904